Isomers of C18H16N6, computed (gas phase, 298.15 K, machine-learned potential, ±4 kJ/mol)

{"isomer": "CN(C)c1cncc2c(C#Cc3ccc4c(n3)NCN4)ccnc12", "enthalpy_above_the_lowest_of_these_kj_per_mol": 85.2}
{"isomer": "C(=C\\n1nnc2ccccc21)/c1cncc(CCn2ccnc2)c1", "enthalpy_above_the_lowest_of_these_kj_per_mol": 0.0}